Reaction thermochemistry, computed (isolated molecules, 298.15 K, ±0.03 eV)

reaction: heat of reaction (eV)
COC1CN(C(C)Cl)CCO1 + hydrogen chloride (Cl) ⇌ CCN1CCOC(OC)C1 + chlorine (ClCl): 1.430
formaldehyde (C=O) + CCCC#N ⇌ N#CCCC=O + methane (C): -0.421
CC(=O)Nc1nc2ccc(O)c(Cl)c2[nH]1 + hydrogen chloride (Cl) ⇌ CC(=O)Nc1nc2ccc(O)cc2[nH]1 + chlorine (ClCl): 1.308